**Acidities, computed (gas phase, 298.15 K, ±2 kJ/mol)**

CC(CCO)OS(=O)(=O)O

ion formed,atom,deprotonation enthalpy (kJ/mol)
CC(CCO)OS(=O)(=O)[O-],O,1286

CC(CCS(C)(=O)=O)C(=O)O

ion formed,atom,deprotonation enthalpy (kJ/mol)
CC(CCS(C)(=O)=O)C(=O)[O-],O,1388
[CH2-]S(=O)(=O)CCC(C)C(=O)O,C,1479
C[C-](CCS(C)(=O)=O)C(=O)O,C,1489
CC(C[CH-]S(C)(=O)=O)C(=O)O,C,1492

CC(CCS(C)(=O)=O)C(C)(C)C

ion formed,atom,deprotonation enthalpy (kJ/mol)
[CH2-]S(=O)(=O)CCC(C)C(C)(C)C,C,1530
CC(C[CH-]S(C)(=O)=O)C(C)(C)C,C,1532

CC(CCS(C)(=O)=O)C(F)(F)F

ion formed,atom,deprotonation enthalpy (kJ/mol)
CC(C[CH-]S(C)(=O)=O)C(F)(F)F,C,1503
[CH2-]S(=O)(=O)CCC(C)C(F)(F)F,C,1504

CC(CCS(C)(=O)=O)Cc1ccccc1

ion formed,atom,deprotonation enthalpy (kJ/mol)
[CH2-]S(=O)(=O)CCC(C)Cc1ccccc1,C,1518
CC(C[CH-]S(C)(=O)=O)Cc1ccccc1,C,1521

CC(CCS(C)(=O)=O)N(C)C

ion formed,atom,deprotonation enthalpy (kJ/mol)
[CH2-]S(=O)(=O)CCC(C)N(C)C,C,1538
CC(C[CH-]S(C)(=O)=O)N(C)C,C,1538